Bond lengths and angles, calculated (gas phase, atoms numbered as in the SMILES, hydrogens last)

COc1cccc2nc(C(=O)NC3CCCCC3)ncc12

bond: length (Å)
- C1-O2: 1.417
- O2-C3: 1.353
- C3:C4: 1.374
- C4:C5: 1.416
- C5:C6: 1.368
- C6:C7: 1.414
- C7:N8: 1.360
- N8:C9: 1.307
- C9-C10: 1.519
- C10=O11: 1.216
- C10-N12: 1.349
- N12-C13: 1.453
- C13-C14: 1.525
- C14-C15: 1.527
- C15-C16: 1.526
- C16-C17: 1.526
- C17-C18: 1.525
- C9:N19: 1.363
- N19:C20: 1.313
- C20:C21: 1.409
- C21:C3: 1.423
- C21:C7: 1.410
- C18-C13: 1.530

angle: value (degrees)
- C1-O2-C3: 116.8
- O2-C3-C4: 125.4
- O2-C3-C21: 115.1
- C4-C3-C21: 119.5
- C3-C4-C5: 119.7
- C4-C5-C6: 122.1
- C5-C6-C7: 118.9
- C6-C7-N8: 119.2
- C6-C7-C21: 119.9
- N8-C7-C21: 120.9
- C7-N8-C9: 116.8
- N8-C9-C10: 117.0
- N8-C9-N19: 127.0
- C10-C9-N19: 116.0

C#Cc1nnncc1[C@H](O)c1ccccn1

bond: length (Å)
- C1#C2: 1.206
- C2-C3: 1.432
- C3:N4: 1.350
- N4:N5: 1.312
- N5:N6: 1.329
- N6:C7: 1.331
- C7:C8: 1.386
- C8-C9: 1.512
- C9-O10: 1.400
- C9-C11: 1.526
- C11:C12: 1.393
- C12:C13: 1.385
- C13:C14: 1.391
- C14:C15: 1.385
- C15:N16: 1.338
- C8:C3: 1.387
- N16:C11: 1.329

angle: value (degrees)
- C1-C2-C3: 179.0
- C2-C3-N4: 115.8
- C2-C3-C8: 122.4
- N4-C3-C8: 121.8
- C3-N4-N5: 120.0
- N4-N5-N6: 121.6
- N5-N6-C7: 119.4
- N6-C7-C8: 122.9
- C7-C8-C9: 121.4
- C7-C8-C3: 114.2
- C9-C8-C3: 124.3
- C8-C9-O10: 109.9
- C8-C9-C11: 109.7
- O10-C9-C11: 110.6